# Calculated bond dissociation enthalpy by substituent (gas phase, 298.15 K, ±0.02 eV)

| substituent | molecule | product | bond dissociation enthalpy (eV) |
| --- | --- | --- | --- |
| 4-aminophenyl | CCCC(=O)N(C)Cc1ccc(N)cc1 | [CH2]CC + CN([C]=O)Cc1ccc(N)cc1 | 3.692 |
| ethyl | CCCC(=O)N(C)CCC | [CH2]CC + CCCN(C)[C]=O | 3.693 |
| tert-butyl | CCCC(=O)N(C)CC(C)(C)C | [CH2]CC + CN([C]=O)CC(C)(C)C | 3.705 |
| vinyl | C=CCN(C)C(=O)CCC | C=CCN(C)[C]=O + [CH2]CC | 3.727 |
| benzyl | CCCC(=O)N(C)CCc1ccccc1 | [CH2]CC + CN([C]=O)CCc1ccccc1 | 3.732 |
| trifluoromethyl | CCCC(=O)N(C)CC(F)(F)F | [CH2]CC + CN([C]=O)CC(F)(F)F | 3.768 |
| formyl | CCCC(=O)N(C)CC=O | [CH2]CC + CN([C]=O)CC=O | 3.772 |
| acetyl | CCCC(=O)N(C)CC(C)=O | [CH2]CC + CC(=O)CN(C)[C]=O | 3.776 |

| substituent | molecule | product | bond dissociation enthalpy (eV) |
| --- | --- | --- | --- |
| ethyl | CCCNC(=O)c1cccc(C(N)=O)c1 | CCCNC(=O)c1c[c]cc(C(N)=O)c1 + [H] | 4.899 |
| amino | NCNC(=O)c1cccc(C(N)=O)c1 | NCNC(=O)c1c[c]cc(C(N)=O)c1 + [H] | 4.902 |
| methylthio | CSCNC(=O)c1cccc(C(N)=O)c1 | CSCNC(=O)c1c[c]cc(C(N)=O)c1 + [H] | 4.903 |
| mercapto | NC(=O)c1cccc(C(=O)NCS)c1 | NC(=O)c1c[c]cc(C(=O)NCS)c1 + [H] | 4.906 |
| methoxy | COCNC(=O)c1cccc(C(N)=O)c1 | COCNC(=O)c1c[c]cc(C(N)=O)c1 + [H] | 4.906 |
| hydroxy | NC(=O)c1cccc(C(=O)NCO)c1 | NC(=O)c1c[c]cc(C(=O)NCO)c1 + [H] | 4.907 |
| trifluoromethyl | NC(=O)c1cccc(C(=O)NCC(F)(F)F)c1 | NC(=O)c1c[c]cc(C(=O)NCC(F)(F)F)c1 + [H] | 4.910 |
| cyano | N#CCNC(=O)c1cccc(C(N)=O)c1 | N#CCNC(=O)c1c[c]cc(C(N)=O)c1 + [H] | 4.913 |

| substituent | molecule | product | bond dissociation enthalpy (eV) |
| --- | --- | --- | --- |
| fluoro | CS(=O)(=O)CNC(=O)OCF | CS(=O)(=O)CN[C]=O + [O]CF | 4.167 |
| chloro | CS(=O)(=O)CNC(=O)OCCl | CS(=O)(=O)CN[C]=O + [O]CCl | 4.218 |
| methoxy | COCOC(=O)NCS(C)(=O)=O | COC[O] + CS(=O)(=O)CN[C]=O | 4.255 |
| methylthio | CSCOC(=O)NCS(C)(=O)=O | CSC[O] + CS(=O)(=O)CN[C]=O | 4.308 |
| trifluoromethyl | CS(=O)(=O)CNC(=O)OCC(F)(F)F | CS(=O)(=O)CN[C]=O + [O]CC(F)(F)F | 4.373 |
| cyclopropyl | CS(=O)(=O)CNC(=O)OCC1CC1 | CS(=O)(=O)CN[C]=O + [O]CC1CC1 | 4.389 |
| methyl | CCOC(=O)NCS(C)(=O)=O | CC[O] + CS(=O)(=O)CN[C]=O | 4.394 |
| carboxy | CS(=O)(=O)CNC(=O)OCC(=O)O | CS(=O)(=O)CN[C]=O + [O]CC(=O)O | 4.493 |